# Calculated electron affinities of radicals (gas phase, 298.15 K, from a machine-learned potential, ±0.5 kcal/mol)

radical: anion, electron affinity (kcal/mol)
CC([NH])(C#N)C(F)(F)F: CC([NH-])(C#N)C(F)(F)F, 53.9